# Weakest bonds (calculated, gas phase, 298.15 K, ±0.4 kcal/mol)

molecule	weakest bond	bond dissociation enthalpy (kcal/mol)
CC=COO	O-O	17.4
CC(O)CC(=O)OO	O-O	47.0